# Computed conformers (isolated molecules, atoms numbered as in the SMILES, hydrogens last, from a machine-learned potential, ±0.4 kJ/mol)

## C=C([C@@H]1CCC[C@@H]1C(=O)O[C@@]1(C)CCN1)[Si](C)(C)C

conformer  shape                                                                                                                             ΔE (kJ/mol)
1          C1-C2-C3-C4 10°; C6-C7-C8-O9 141°; C7-C8-O10-C11 -179°; C8-O10-C11-C12 76°; C1-C2-Si16-C17 -74°; hydrogen bond N15-H···O9 2.27 Å  0.00
2          C1-C2-C3-C4 20°; C6-C7-C8-O9 133°; C7-C8-O10-C11 178°; C8-O10-C11-C12 76°; C1-C2-Si16-C17 18°; hydrogen bond N15-H···O9 2.29 Å    0.47
3          C1-C2-C3-C4 -145°; C6-C7-C8-O9 -29°; C7-C8-O10-C11 -179°; C8-O10-C11-C12 -75°; C1-C2-Si16-C17 -144°                               7.30
4          C1-C2-C3-C4 85°; C6-C7-C8-O9 -1°; C7-C8-O10-C11 -175°; C8-O10-C11-C12 -180°; C1-C2-Si16-C17 109°                                  9.79
5          C1-C2-C3-C4 100°; C6-C7-C8-O9 -174°; C7-C8-O10-C11 -179°; C8-O10-C11-C12 -72°; C1-C2-Si16-C17 -85°                                12.10

## C=C([C@@H]1CCC[C@H]1C(=O)O[C@@]1(C)CCN1)[Si](C)(C)C

conformer  shape                                                                                              ΔE (kJ/mol)
1          C1-C2-C3-C4 -136°; C6-C7-C8-O9 49°; C7-C8-O10-C11 -175°; C8-O10-C11-C12 -72°; C1-C2-Si16-C17 -13°  0.00
2          C1-C2-C3-C4 77°; C6-C7-C8-O9 -4°; C7-C8-O10-C11 175°; C8-O10-C11-C12 74°; C1-C2-Si16-C17 120°      3.98
3          C1-C2-C3-C4 22°; C6-C7-C8-O9 93°; C7-C8-O10-C11 174°; C8-O10-C11-C12 76°; C1-C2-Si16-C17 129°      4.42
4          C1-C2-C3-C4 124°; C6-C7-C8-O9 -122°; C7-C8-O10-C11 174°; C8-O10-C11-C12 74°; C1-C2-Si16-C17 17°    5.91
5          C1-C2-C3-C4 69°; C6-C7-C8-O9 -7°; C7-C8-O10-C11 173°; C8-O10-C11-C12 74°; C1-C2-Si16-C17 167°      10.69

## C=C([C@@H]1CCC[C@H]1C(=O)O[C@]1(C)CCN1)[Si](C)(C)C

conformer  shape                                                                                                                                 ΔE (kJ/mol)
1          C1-C2-C3-C4 -137°; C6-C7-C8-O9 49°; C7-C8-O10-C11 -176°; C8-O10-C11-C12 70°; C1-C2-Si16-C17 -15°                                      0.00
2          C1-C2-C3-C4 -134°; C6-C7-C8-O9 -122°; C7-C8-O10-C11 178°; C8-O10-C11-C12 -75°; C1-C2-Si16-C17 -136°; hydrogen bond N15-H···O9 2.28 Å  1.28
3          C1-C2-C3-C4 72°; C6-C7-C8-O9 61°; C7-C8-O10-C11 -178°; C8-O10-C11-C12 70°; C1-C2-Si16-C17 -7°                                         1.43
4          C1-C2-C3-C4 64°; C6-C7-C8-O9 83°; C7-C8-O10-C11 177°; C8-O10-C11-C12 71°; C1-C2-Si16-C17 117°                                         2.67
5          C1-C2-C3-C4 88°; C6-C7-C8-O9 9°; C7-C8-O10-C11 177°; C8-O10-C11-C12 -74°; C1-C2-Si16-C17 7°; hydrogen bond N15-H···O9 2.28 Å          3.81

## C=C(C1CCCCC1)N(C)C

conformer  shape                                                     ΔE (kJ/mol)
1          C1-C2-C3-C4 118°; C1-C2-N9-C10 2°; C2 on C3 equatorial    0.00
2          C1-C2-C3-C4 -75°; C1-C2-N9-C10 -2°; C2 on C3 equatorial   2.70
3          C1-C2-C3-C4 4°; C1-C2-N9-C10 131°; C2 on C3 axial         7.25
4          C1-C2-C3-C4 131°; C1-C2-N9-C10 134°; C2 on C3 equatorial  9.14